Conformers (computed, gas phase, atoms numbered as in the SMILES, hydrogens last, ±0.4 kJ/mol)

ONc1cccc2ccccc12:

conformer: shape | relative energy (kJ/mol)
1: H13-O1-N2-C3 121°; O1-N2-C3-C4 -15° | 0.0
2: H13-O1-N2-C3 -129°; O1-N2-C3-C4 -108° | 6.8
3: H13-O1-N2-C3 50°; O1-N2-C3-C4 18° | 9.9
4: H13-O1-N2-C3 -117°; O1-N2-C3-C4 118° | 10.6
5: H13-O1-N2-C3 -47°; O1-N2-C3-C4 116° | 12.3

OCCc1ccccc1Oc1nnn[nH]1:

1: H16-O1-C2-C3 -176°; O1-C2-C3-C4 64°; C2-C3-C4-C5 64°; C8-C9-O10-C11 -71°; C9-O10-C11-N12 122°; hydrogen bond N15-H···O1 1.85 Å | 0.0
2: H16-O1-C2-C3 -74°; O1-C2-C3-C4 70°; C2-C3-C4-C5 85°; C8-C9-O10-C11 -74°; C9-O10-C11-N12 -5°; hydrogen bond O1-H···N12 2.27 Å | 1.6
3: H16-O1-C2-C3 -68°; O1-C2-C3-C4 -69°; C2-C3-C4-C5 -90°; C8-C9-O10-C11 50°; C9-O10-C11-N12 -110°; hydrogen bond N15-H···O1 2.01 Å | 3.5
4: H16-O1-C2-C3 -49°; O1-C2-C3-C4 -39°; C2-C3-C4-C5 123°; C8-C9-O10-C11 -57°; C9-O10-C11-N12 119°; hydrogen bond N15-H···O1 1.91 Å | 4.5
5: H16-O1-C2-C3 177°; O1-C2-C3-C4 178°; C2-C3-C4-C5 97°; C8-C9-O10-C11 52°; C9-O10-C11-N12 2° | 14.0